Conformers, calculated (isolated molecules, atoms numbered as in the SMILES, hydrogens last, ±0.4 kJ/mol)

O=C(Nc1cnncc1S)NC1CC1:

| conformer | shape | relative energy (kJ/mol) |
| --- | --- | --- |
| 1 | O1-C2-N3-C4 -3°; C2-N3-C4-C5 -2°; C8-C9-S10-H18 107°; O1-C2-N11-C12 166°; C2-N11-C12-C13 80° | 0.00 |
| 2 | O1-C2-N3-C4 -8°; C2-N3-C4-C5 -126°; C8-C9-S10-H18 141°; O1-C2-N11-C12 -165°; C2-N11-C12-C13 -152° | 5.66 |
| 3 | O1-C2-N3-C4 -4°; C2-N3-C4-C5 -5°; C8-C9-S10-H18 98°; O1-C2-N11-C12 7°; C2-N11-C12-C13 -146° | 8.44 |
| 4 | O1-C2-N3-C4 -6°; C2-N3-C4-C5 -126°; C8-C9-S10-H18 139°; O1-C2-N11-C12 -6°; C2-N11-C12-C13 80° | 13.65 |
| 5 | O1-C2-N3-C4 160°; C2-N3-C4-C5 -20°; C8-C9-S10-H18 137°; O1-C2-N11-C12 6°; C2-N11-C12-C13 -82° | 15.82 |

C#CCC[SiH2]c1ccccc1:

| conformer | shape | relative energy (kJ/mol) |
| --- | --- | --- |
| 1 | C2-C3-C4-Si5 -61°; C3-C4-Si5-C6 -49°; C4-Si5-C6-C7 -96° | 0.00 |
| 2 | C2-C3-C4-Si5 61°; C3-C4-Si5-C6 47°; C4-Si5-C6-C7 89° | 0.13 |
| 3 | C2-C3-C4-Si5 180°; C3-C4-Si5-C6 59°; C4-Si5-C6-C7 72° | 2.12 |
| 4 | C2-C3-C4-Si5 180°; C3-C4-Si5-C6 -180°; C4-Si5-C6-C7 89° | 4.03 |
| 5 | C2-C3-C4-Si5 -179°; C3-C4-Si5-C6 -180°; C4-Si5-C6-C7 108° | 4.13 |

C1C[C@@H]2CCC[C@@H](NC[C@@H]3CCO[C@@H]4CCCN[C@@H]34)[C@@H]2C1:

| conformer | shape | relative energy (kJ/mol) |
| --- | --- | --- |
| 1 | C6-C7-N8-C9 -68°; C7-N8-C9-C10 -55°; N8-C9-C10-C11 -57° | 0.00 |
| 2 | C6-C7-N8-C9 49°; C7-N8-C9-C10 168°; N8-C9-C10-C11 74° | 0.31 |
| 3 | C6-C7-N8-C9 -68°; C7-N8-C9-C10 -156°; N8-C9-C10-C11 -175°; hydrogen bond N8-H···N18 2.17 Å | 7.39 |
| 4 | C6-C7-N8-C9 179°; C7-N8-C9-C10 -176°; N8-C9-C10-C11 -142° | 9.26 |

C1C[C@@H]2CCC[C@@H](NC[C@@H]3CCO[C@H]4CCCN[C@@H]34)[C@@H]2C1:

| conformer | shape | relative energy (kJ/mol) |
| --- | --- | --- |
| 1 | C6-C7-N8-C9 -84°; C7-N8-C9-C10 177°; N8-C9-C10-C11 -65° | 0.00 |
| 2 | C6-C7-N8-C9 -65°; C7-N8-C9-C10 -175°; N8-C9-C10-C11 -175° | 0.97 |
| 3 | C6-C7-N8-C9 -179°; C7-N8-C9-C10 173°; N8-C9-C10-C11 66° | 16.66 |
| 4 | C6-C7-N8-C9 -170°; C7-N8-C9-C10 152°; N8-C9-C10-C11 163°; hydrogen bond N8-H···N18 2.23 Å | 17.15 |
| 5 | C6-C7-N8-C9 -158°; C7-N8-C9-C10 -171°; N8-C9-C10-C11 -68° | 17.56 |